**Computed conformers (gas phase, atoms numbered as in the SMILES, hydrogens last, machine-learned potential, ±0.004 eV)**

**NS(=O)(=O)c1cncc(Br)c1O[C@@H](CO)C[C@@H](O)F**

| conformer | shape | ΔE (eV) |
| --- | --- | --- |
| 1 | H20-N1-S2-O3 -20°; N1-S2-C5-C6 123°; C9-C11-O12-C13 60°; C11-O12-C13-C14 81°; O12-C13-C14-O15 -60°; hydrogen bond O15-H···O3 1.97 Å | 0.000 |
| 2 | H20-N1-S2-O3 6°; N1-S2-C5-C6 -115°; C9-C11-O12-C13 106°; C11-O12-C13-C14 152°; O12-C13-C14-O15 -64°; hydrogen bond N1-H···O15 1.99 Å; hydrogen bond O15-H···O4 2.05 Å | 0.074 |
| 3 | H20-N1-S2-O3 151°; N1-S2-C5-C6 -118°; C9-C11-O12-C13 58°; C11-O12-C13-C14 90°; O12-C13-C14-O15 67°; hydrogen bond N1-H···O15 1.98 Å; hydrogen bond O15-H···O18 2.06 Å | 0.078 |
| 4 | H20-N1-S2-O3 140°; N1-S2-C5-C6 -111°; C9-C11-O12-C13 106°; C11-O12-C13-C14 150°; O12-C13-C14-O15 -70°; hydrogen bond N1-H···O15 1.95 Å; hydrogen bond O15-H···O4 2.02 Å | 0.079 |
| 5 | H20-N1-S2-O3 -17°; N1-S2-C5-C6 119°; C9-C11-O12-C13 66°; C11-O12-C13-C14 57°; O12-C13-C14-O15 -167°; hydrogen bond N1-H···O18 1.96 Å | 0.098 |

**NS(=O)(=O)c1cncc(Br)c1O[C@@H](CO)C[C@H](O)F**

| conformer | shape | ΔE (eV) |
| --- | --- | --- |
| 1 | H20-N1-S2-O3 -52°; N1-S2-C5-C6 125°; C9-C11-O12-C13 54°; C11-O12-C13-C14 46°; O12-C13-C14-O15 74°; hydrogen bond N1-H···O18 2.09 Å; hydrogen bond O15-H···O3 1.88 Å | 0.000 |
| 2 | H20-N1-S2-O3 107°; N1-S2-C5-C6 124°; C9-C11-O12-C13 61°; C11-O12-C13-C14 86°; O12-C13-C14-O15 70°; hydrogen bond O15-H···O3 1.91 Å | 0.035 |
| 3 | H20-N1-S2-O3 -27°; N1-S2-C5-C6 126°; C9-C11-O12-C13 59°; C11-O12-C13-C14 88°; O12-C13-C14-O15 -67°; hydrogen bond O15-H···O3 1.92 Å | 0.061 |
| 4 | H20-N1-S2-O3 -24°; N1-S2-C5-C6 124°; C9-C11-O12-C13 58°; C11-O12-C13-C14 92°; O12-C13-C14-O15 59°; hydrogen bond O15-H···O3 1.81 Å; hydrogen bond O18-H···O15 1.80 Å | 0.109 |
| 5 | H20-N1-S2-O3 132°; N1-S2-C5-C6 -2°; C9-C11-O12-C13 -46°; C11-O12-C13-C14 134°; O12-C13-C14-O15 62°; hydrogen bond O18-H···O3 1.87 Å | 0.166 |